## Calculated conformers (isolated molecules, atoms numbered as in the SMILES, hydrogens last, ±0.1 kcal/mol)

### Nc1c(/C=N/O)noc1O

{"conformer": "1", "shape": "H11-N1-C2-C3 59°; C2-C3-C4-N5 0°; C4-N5-O6-H14 180°; O8-C9-O10-H15 -180°", "delta_e_kcal_per_mol": 0.00}
{"conformer": "2", "shape": "H11-N1-C2-C3 23°; C2-C3-C4-N5 -3°; C4-N5-O6-H14 -179°; O8-C9-O10-H15 1°", "delta_e_kcal_per_mol": 1.13}
{"conformer": "3", "shape": "H11-N1-C2-C3 -142°; C2-C3-C4-N5 -160°; C4-N5-O6-H14 -179°; O8-C9-O10-H15 1°", "delta_e_kcal_per_mol": 6.05}

### CP(C)(=O)c1cccc(CN)c1

{"conformer": "1", "shape": "C1-P2-C5-C6 -123°; C8-C9-C10-N11 -145°; C9-C10-N11-H24 -175°", "delta_e_kcal_per_mol": 0.00}
{"conformer": "2", "shape": "C1-P2-C5-C6 56°; C8-C9-C10-N11 39°; C9-C10-N11-H24 67°", "delta_e_kcal_per_mol": 0.13}
{"conformer": "3", "shape": "C1-P2-C5-C6 54°; C8-C9-C10-N11 -91°; C9-C10-N11-H24 -60°", "delta_e_kcal_per_mol": 0.39}
{"conformer": "4", "shape": "C1-P2-C5-C6 -126°; C8-C9-C10-N11 -44°; C9-C10-N11-H24 176°", "delta_e_kcal_per_mol": 0.47}
{"conformer": "5", "shape": "C1-P2-C5-C6 57°; C8-C9-C10-N11 -125°; C9-C10-N11-H24 -176°", "delta_e_kcal_per_mol": 1.07}

### CO[C@H]1C(=O)NC(=O)[C@H]1Oc1ccccc1

{"conformer": "1", "shape": "C1-O2-C3-C4 80°; C7-C9-O10-C11 -172°; C9-O10-C11-C12 7°", "delta_e_kcal_per_mol": 0.00}
{"conformer": "2", "shape": "C1-O2-C3-C4 175°; C7-C9-O10-C11 -95°; C9-O10-C11-C12 -155°", "delta_e_kcal_per_mol": 0.46}
{"conformer": "3", "shape": "C1-O2-C3-C4 78°; C7-C9-O10-C11 -92°; C9-O10-C11-C12 25°", "delta_e_kcal_per_mol": 0.54}
{"conformer": "4", "shape": "C1-O2-C3-C4 154°; C7-C9-O10-C11 -92°; C9-O10-C11-C12 -157°", "delta_e_kcal_per_mol": 0.98}
{"conformer": "5", "shape": "C1-O2-C3-C4 -50°; C7-C9-O10-C11 -89°; C9-O10-C11-C12 16°", "delta_e_kcal_per_mol": 1.41}

### CO[C@H]1C(=O)NC(=O)[C@@H]1Oc1ccccc1

{"conformer": "1", "shape": "C1-O2-C3-C4 79°; C7-C9-O10-C11 170°; C9-O10-C11-C12 -177°", "delta_e_kcal_per_mol": 0.00}
{"conformer": "2", "shape": "C1-O2-C3-C4 81°; C7-C9-O10-C11 172°; C9-O10-C11-C12 1°", "delta_e_kcal_per_mol": 0.00}
{"conformer": "3", "shape": "C1-O2-C3-C4 76°; C7-C9-O10-C11 91°; C9-O10-C11-C12 163°", "delta_e_kcal_per_mol": 1.12}
{"conformer": "4", "shape": "C1-O2-C3-C4 77°; C7-C9-O10-C11 92°; C9-O10-C11-C12 -22°", "delta_e_kcal_per_mol": 1.18}

### O=C(O)C[C@H](Br)Oc1ccccc1

{"conformer": "1", "shape": "O1-C2-O3-H14 1°; O1-C2-C4-C5 27°; C2-C4-C5-Br6 -170°; C4-C5-O7-C8 -161°; C5-O7-C8-C9 -8°", "delta_e_kcal_per_mol": 0.00}
{"conformer": "2", "shape": "O1-C2-O3-H14 0°; O1-C2-C4-C5 -31°; C2-C4-C5-Br6 -70°; C4-C5-O7-C8 -165°; C5-O7-C8-C9 -3°", "delta_e_kcal_per_mol": 0.32}

### C#CC[C@H](Cl)CC[SiH3]

{"conformer": "1", "shape": "C2-C3-C4-Cl5 -173°; C3-C4-C6-C7 -175°; C4-C6-C7-Si8 179°", "delta_e_kcal_per_mol": 0.00}
{"conformer": "2", "shape": "C2-C3-C4-Cl5 -179°; C3-C4-C6-C7 55°; C4-C6-C7-Si8 176°", "delta_e_kcal_per_mol": 0.16}
{"conformer": "3", "shape": "C2-C3-C4-Cl5 71°; C3-C4-C6-C7 -59°; C4-C6-C7-Si8 -174°", "delta_e_kcal_per_mol": 0.93}
{"conformer": "4", "shape": "C2-C3-C4-Cl5 67°; C3-C4-C6-C7 -173°; C4-C6-C7-Si8 178°", "delta_e_kcal_per_mol": 1.00}
{"conformer": "5", "shape": "C2-C3-C4-Cl5 67°; C3-C4-C6-C7 -177°; C4-C6-C7-Si8 61°", "delta_e_kcal_per_mol": 1.50}